**Calculated enthalpies of isomers (gas phase, 298.15 K, ±0.01 eV)**

C6H9BrO3:

isomer: ΔH relative to the lowest isomer listed (eV)
- COC[C@@H](O)/C=C/C(=O)Br: 0.000
- COC[C@@H](O)/C=C\C(=O)Br: 0.067

C8H12F3N:

- NC[C@@H]1CCC=C[C@H]1C(F)(F)F: 0.000
- NC[C@@H]1CCC=C[C@@H]1C(F)(F)F: 0.088

C5H6F3NO3:

- O/N=C(/COC(F)(F)F)[C@@H]1CO1: 0.000
- O/N=C(\COC(F)(F)F)[C@@H]1CO1: 0.037